# Electron affinities of radicals, calculated (gas phase, 298.15 K, ±0.5 kcal/mol)

radical: anion; electron affinity (kcal/mol)
C=Cc1cccc(CC[O])c1: C=Cc1cccc(CC[O-])c1; 49.4